Calculated positions (Å), displacements from the relaxed shape (Å), forces (eV/Å, ±0.009) and work on the way back, half of force times distance (eV), distorted molecules. Atoms in the order of the SMILES, hydrogens last

# FC(F)(F)C/N=C\CCl

{"atoms": ["F", "C", "F", "F", "C", "N", "C", "C", "Cl", "H", "H", "H", "H", "H"],
 "positions": [[-2.005, 0.822, 1.583], [-1.751, 0.468, 0.398], [-1.748, -0.985, 0.228], [-3.048, 0.777, -0.318], [-0.483, 1.124, -0.125], [0.555, 0.81, 0.852], [1.518, -0.24, 0.631], [1.306, -1.274, -0.556], [2.69, -0.602, -1.635], [-0.78, 2.057, 0.0], [-0.378, 0.832, -1.172], [2.015, -0.491, 1.314], [1.549, -2.212, -0.146], [0.549, -1.038, -1.106]],
 "displacements": [[0.104, 0.073, -0.133], [0.045, 0.046, -0.069], [-0.028, -0.069, -0.178], [-0.238, -0.022, 0.002], [0.028, 0.057, -0.127], [-0.031, 0.103, -0.026], [0.155, 0.006, 0.074], [-0.008, -0.136, 0.093], [0.032, 0.094, 0.108], [-0.124, -0.085, -0.06], [-0.003, 0.038, -0.126], [-0.17, -0.044, 0.074], [0.073, -0.042, 0.207], [0.156, 0.033, 0.107]],
 "forces": [[-0.167, -0.226, 1.997], [-3.35, -3.158, -3.431], [0.415, 3.148, 0.879], [3.635, -0.22, 1.035], [0.056, -5.064, -0.334], [4.73, -3.749, -0.47], [-14.285, 5.912, -10.817], [6.617, 3.365, 4.158], [-0.272, -0.923, 0.109], [-0.441, 4.765, 0.048], [0.319, 0.188, 0.118], [7.706, -3.0, 9.946], [-0.097, -1.39, -0.421], [-4.866, 0.354, -2.819]],
 "work": [[0.15], [0.03], [0.193], [0.429], [0.122], [0.26], [1.49], [0.062], [0.042], [0.177], [0.004], [0.221], [0.018], [0.525]]}

Sum of the work: 3.722 eV. Energy above the relaxed shape: 3.925 eV

# N[C@@H](CCl)CC=O

{"atoms": ["N", "C", "C", "Cl", "C", "C", "O", "H", "H", "H", "H", "H", "H", "H", "H"],
 "positions": [[-0.975, 0.089, 1.172], [-0.419, -0.13, -0.156], [-0.979, 0.865, -1.2], [-2.774, 0.63, -1.313], [1.085, 0.081, -0.108], [1.813, -0.93, 0.733], [1.281, -1.848, 1.311], [-0.688, -0.669, 1.779], [-1.986, 0.06, 1.122], [-0.617, -1.137, -0.543], [-0.876, 1.887, -0.753], [-0.578, 0.772, -2.111], [1.526, 0.039, -1.11], [1.315, 1.072, 0.296], [2.906, -0.79, 0.8]],
 "displacements": [[0.0, 0.0, 0.0], [0.0, 0.0, 0.0], [0.034, -0.009, -0.078], [0.0, 0.0, 0.0], [0.0, 0.0, 0.0], [0.0, 0.0, 0.0], [0.0, 0.0, 0.0], [0.0, 0.0, 0.0], [0.0, 0.0, 0.0], [0.0, 0.0, 0.0], [0.0, 0.0, 0.0], [0.0, 0.0, 0.0], [0.0, 0.0, 0.0], [0.0, 0.0, 0.0], [0.0, 0.0, 0.0]],
 "forces": [[-0.119, 0.232, -0.29], [0.126, 0.088, -0.806], [-2.028, 0.898, 5.348], [0.375, 0.009, -0.263], [0.046, -0.052, 0.036], [0.027, 0.013, 0.017], [-0.001, -0.001, -0.002], [0.035, -0.002, -0.068], [-0.003, 0.012, 0.001], [0.02, -0.045, 0.061], [0.089, -0.76, -0.723], [1.427, -0.376, -3.321], [0.009, -0.003, 0.018], [-0.004, -0.005, -0.007], [0.002, -0.009, -0.001]],
 "work": [[0.0], [0.0], [0.247], [0.0], [0.0], [0.0], [0.0], [0.0], [0.0], [0.0], [0.0], [0.0], [0.0], [0.0], [0.0]]}

Sum of the work: 0.247 eV. Energy above the relaxed shape: 0.235 eV